Molecules relaxed and distorted, computed positions (Å). Atoms in the order of the SMILES, hydrogens last

**C=CCC1=C[C@@H]1CCl**

Relaxed:
| atom | x (Å) | y (Å) | z (Å) |
| --- | --- | --- | --- |
| C1 | 0.29 | 2.60 | -1.07 |
| C2 | 0.08 | 1.72 | -0.10 |
| C3 | 1.15 | 0.83 | 0.46 |
| C4 | 0.81 | -0.60 | 0.31 |
| C5 | 1.03 | -1.79 | -0.15 |
| C6 | -0.21 | -1.64 | 0.69 |
| C7 | -1.56 | -1.67 | 0.03 |
| Cl8 | -2.74 | -0.64 | 0.93 |
| H9 | 1.27 | 2.73 | -1.52 |
| H10 | -0.51 | 3.22 | -1.45 |
| H11 | -0.91 | 1.60 | 0.32 |
| H12 | 2.11 | 1.04 | -0.03 |
| H13 | 1.27 | 1.04 | 1.53 |
| H14 | 1.65 | -2.48 | -0.69 |
| H15 | -0.22 | -2.02 | 1.71 |
| H16 | -1.51 | -1.28 | -0.98 |
| H17 | -1.99 | -2.67 | 0.02 |

5.10 eV higher:
| atom | x (Å) | y (Å) | z (Å) |
| --- | --- | --- | --- |
| C1 | 0.26 | 2.63 | -1.00 |
| C2 | 0.09 | 1.77 | -0.21 |
| C3 | 1.29 | 0.85 | 0.49 |
| C4 | 0.86 | -0.61 | 0.37 |
| C5 | 1.02 | -1.68 | -0.13 |
| C6 | -0.12 | -1.67 | 0.88 |
| C7 | -1.52 | -1.67 | -0.01 |
| Cl8 | -2.73 | -0.71 | 0.87 |
| H9 | 1.08 | 2.89 | -1.45 |
| H10 | -0.32 | 3.24 | -1.41 |
| H11 | -0.94 | 1.52 | 0.48 |
| H12 | 2.07 | 1.05 | 0.05 |
| H13 | 1.42 | 1.10 | 1.59 |
| H14 | 1.63 | -2.49 | -0.66 |
| H15 | -0.21 | -1.96 | 1.78 |
| H16 | -1.33 | -1.38 | -1.11 |
| H17 | -2.03 | -2.68 | 0.00 |

**N#CCCC=C=CCc1ccccc1**

0.59 eV higher:
| atom | x (Å) | y (Å) | z (Å) |
| --- | --- | --- | --- |
| N1 | -0.11 | -2.32 | -1.75 |
| C2 | -1.16 | -1.96 | -1.44 |
| C3 | -2.51 | -1.46 | -1.16 |
| C4 | -3.02 | -0.49 | -2.20 |
| C5 | -2.25 | 0.80 | -2.29 |
| C6 | -1.40 | 1.16 | -1.43 |
| C7 | -0.46 | 1.51 | -0.56 |
| C8 | 1.03 | 1.17 | -0.62 |
| C9 | 1.58 | 0.57 | 0.70 |
| C10 | 1.75 | -0.79 | 0.88 |
| C11 | 2.18 | -1.30 | 2.03 |
| C12 | 2.49 | -0.43 | 3.11 |
| C13 | 2.31 | 0.98 | 2.94 |
| C14 | 1.86 | 1.44 | 1.71 |
| H15 | -2.48 | -1.00 | -0.15 |
| H16 | -3.20 | -2.34 | -1.07 |
| H17 | -3.01 | -1.02 | -3.21 |
| H18 | -4.03 | -0.27 | -2.02 |
| H19 | -2.49 | 1.43 | -3.16 |
| H20 | -0.73 | 2.09 | 0.35 |
| H21 | 1.16 | 0.44 | -1.42 |
| H22 | 1.59 | 2.07 | -0.88 |
| H23 | 1.49 | -1.44 | 0.00 |
| H24 | 2.32 | -2.31 | 2.19 |
| H25 | 2.84 | -0.79 | 4.03 |
| H26 | 2.53 | 1.66 | 3.75 |
| H27 | 1.72 | 2.54 | 1.64 |

Relaxed:
| atom | x (Å) | y (Å) | z (Å) |
| --- | --- | --- | --- |
| N1 | -0.11 | -2.33 | -1.70 |
| C2 | -1.16 | -1.95 | -1.44 |
| C3 | -2.51 | -1.46 | -1.15 |
| C4 | -3.02 | -0.50 | -2.22 |
| C5 | -2.24 | 0.79 | -2.29 |
| C6 | -1.35 | 1.16 | -1.41 |
| C7 | -0.45 | 1.51 | -0.53 |
| C8 | 1.02 | 1.16 | -0.63 |
| C9 | 1.55 | 0.60 | 0.67 |
| C10 | 1.73 | -0.77 | 0.84 |
| C11 | 2.20 | -1.27 | 2.05 |
| C12 | 2.48 | -0.41 | 3.10 |
| C13 | 2.30 | 0.96 | 2.94 |
| C14 | 1.83 | 1.46 | 1.73 |
| H15 | -2.49 | -0.96 | -0.18 |
| H16 | -3.17 | -2.32 | -1.07 |
| H17 | -2.99 | -0.99 | -3.19 |
| H18 | -4.07 | -0.28 | -2.02 |
| H19 | -2.46 | 1.44 | -3.13 |
| H20 | -0.76 | 2.09 | 0.34 |
| H21 | 1.16 | 0.44 | -1.44 |
| H22 | 1.57 | 2.07 | -0.88 |
| H23 | 1.51 | -1.44 | 0.02 |
| H24 | 2.35 | -2.34 | 2.16 |
| H25 | 2.85 | -0.81 | 4.04 |
| H26 | 2.52 | 1.63 | 3.76 |
| H27 | 1.70 | 2.53 | 1.61 |